Relaxed molecules: calculated positions (Å); atoms in no particular order

Positions:
H1 -2.711 0.872 1.549
H2 2.424 0.379 -1.239
O3 -1.153 -1.755 1.030
H4 -3.104 0.381 -0.093
C5 1.611 -0.187 1.287
H6 1.140 -0.788 2.063
C7 -2.774 0.018 0.878
H8 0.968 1.147 -3.202
H9 0.695 -1.282 -0.325
H10 1.318 1.666 -0.814
H11 1.695 0.842 1.634
H12 2.613 -0.579 1.112
C13 1.364 0.610 -1.089
C14 -1.424 -0.618 0.743
O15 -0.127 -0.440 -2.651
C16 0.795 -0.252 0.014
H17 -3.478 -0.710 1.264
C18 0.677 0.428 -2.416
O19 -0.529 0.264 0.255

Bonds of each atom but hydrogen, with their lengths:
O3: C14 1.204
C5: H6 1.089, H11 1.089, H12 1.090, C16 1.513
C7: H1 1.088, H4 1.088, C14 1.498, H17 1.084
C13: H2 1.095, H10 1.092, C16 1.511, C18 1.505
C14: O3 1.204, C7 1.498, O19 1.348
O15: C18 1.206
C16: C5 1.513, H9 1.089, C13 1.511, O19 1.441
C18: H8 1.104, C13 1.505, O15 1.206
O19: C14 1.348, C16 1.441

Double bonds: O3=C14, O15=C18

SMILES: CC(=O)O[C@H](C)CC=O

Atoms in the order of the SMILES: C7, C14, O3, O19, C16, C5, C13, C18, O15

---

Positions:
O1 4.317 -1.100 -0.215
O2 -4.151 0.328 -1.424
C3 2.777 1.573 -1.860
C4 -3.729 0.060 -0.322
O5 2.737 -2.008 1.264
C6 -2.782 0.994 0.411
H7 -4.372 -1.017 1.427
H8 4.442 -0.388 -0.849
H9 -4.951 -1.682 -0.127
N10 0.877 0.030 0.777
B11 3.061 -1.108 0.299
C12 -4.116 -1.215 0.386
C13 1.925 -0.125 -0.222
H14 2.751 1.861 0.220
H15 2.516 0.939 -2.699
C16 2.510 1.202 -0.606
H17 -2.540 1.810 -0.266
C18 -1.536 0.308 0.889
H19 1.537 -0.595 -1.142
H20 0.791 -0.768 1.388
H21 -1.620 -0.410 1.697
H22 -0.240 1.283 -0.449
H23 3.479 -2.570 1.500
H24 3.247 2.520 -2.079
H25 -3.263 -1.894 0.385
H26 -3.333 1.412 1.259
C27 -0.334 0.563 0.357

Bonds of each atom but hydrogen, with their lengths:
O1: H8 0.962, B11 1.357
O2: C4 1.210
C3: H15 1.084, C16 1.335, H24 1.080
C4: O2 1.210, C6 1.519, C12 1.509
O5: B11 1.359, H23 0.960
C6: C4 1.519, H17 1.088, C18 1.501, H26 1.094
N10: C13 1.456, H20 1.009, C27 1.388
B11: O1 1.357, O5 1.359, C13 1.590
C12: C4 1.509, H7 1.090, H9 1.086, H25 1.090
C13: N10 1.456, B11 1.590, C16 1.500, H19 1.104
C16: C3 1.335, C13 1.500, H14 1.084
C18: C6 1.501, H21 1.084, C27 1.339
C27: N10 1.388, C18 1.339, H22 1.085

Double bonds: O2=C4, C3=C16, C18=C27

SMILES: C=C[C@H](N/C=C/CC(C)=O)B(O)O

Atoms in the order of the SMILES: C3, C16, C13, N10, C27, C18, C6, C4, C12, O2, B11, O1, O5

---

Positions:
H1 -3.142 -1.040 -0.905
O2 -0.066 -0.174 -1.759
H3 1.996 1.769 0.661
H4 0.491 0.193 2.430
H5 1.593 -2.437 -1.746
H6 -4.539 -0.006 -0.537
H7 -0.836 2.079 1.653
C8 2.162 -1.519 -1.862
C9 -0.550 1.314 0.932
S10 1.239 -0.189 -1.164
C11 -3.598 -0.388 -0.160
H12 -3.755 -0.969 0.746
O13 2.055 1.002 -1.220
H14 -0.375 1.795 -0.030
C15 0.679 0.579 1.428
H16 3.128 -1.584 -1.374
C17 1.087 -0.642 0.589
H18 2.801 -0.376 1.368
O19 2.310 -1.142 1.040
O20 1.781 1.455 1.551
H21 2.266 -1.267 -2.915
O22 -2.808 1.885 -0.264
O23 -1.583 0.336 0.804
C24 -2.663 0.750 0.101
H25 0.332 -1.424 0.632

Bonds of each atom but hydrogen, with their lengths:
O2: S10 1.434
C8: H5 1.086, S10 1.763, H16 1.084, H21 1.088
C9: H7 1.089, H14 1.090, C15 1.515, O23 1.428
S10: O2 1.434, C8 1.763, O13 1.445, C17 1.817
C11: H1 1.090, H6 1.083, H12 1.088, C24 1.496
O13: S10 1.445
C15: H4 1.090, C9 1.515, C17 1.537, O20 1.413
C17: S10 1.817, C15 1.537, O19 1.396, H25 1.088
O19: C17 1.396, H18 0.967
O20: H3 0.968, C15 1.413
O22: C24 1.201
O23: C9 1.428, C24 1.354
C24: C11 1.496, O22 1.201, O23 1.354

Double bonds: O2=S10, S10=O13, O22=C24

SMILES: CC(=O)OC[C@H](O)[C@H](O)S(C)(=O)=O

Atoms in the order of the SMILES: C11, C24, O22, O23, C9, C15, O20, C17, O19, S10, C8, O2, O13

---

Positions:
C1 -1.701 -1.851 0.804
H2 -2.936 -0.142 2.404
H3 3.017 1.328 -3.231
C4 2.692 2.624 -1.539
H5 2.128 2.740 -0.600
H6 -1.632 -0.962 3.300
C7 0.762 0.373 -0.778
H8 -1.719 -2.662 0.087
H9 -0.892 0.031 1.343
H10 0.791 1.189 -0.067
H11 -0.086 -1.490 -1.245
C12 1.593 0.427 -1.956
O13 3.471 3.488 -1.887
C14 2.450 1.409 -2.313
H15 -3.328 -1.442 3.557
C16 -2.606 -1.092 2.826
H17 1.505 -0.426 -2.620
O18 -2.544 -2.091 1.822
C19 -0.909 -0.778 0.627
C20 -0.057 -0.671 -0.532

Bonds of each atom but hydrogen, with their lengths:
C1: H8 1.083, O18 1.343, C19 1.345
C4: H5 1.101, O13 1.214, C14 1.461
C7: H10 1.083, C12 1.443, C20 1.350
C12: C7 1.443, C14 1.351, H17 1.085
O13: C4 1.214
C14: H3 1.082, C4 1.461, C12 1.351
C16: H2 1.091, H6 1.091, H15 1.085, O18 1.418
O18: C1 1.343, C16 1.418
C19: C1 1.345, H9 1.080, C20 1.442
C20: C7 1.350, H11 1.086, C19 1.442

Double bonds: C1=C19, C4=O13, C7=C20, C12=C14

SMILES: CO/C=C/C=C/C=C\C=O

Atoms in the order of the SMILES: C16, O18, C1, C19, C20, C7, C12, C14, C4, O13

---

Positions:
H1 3.663 1.551 -0.907
C2 -0.828 -1.313 1.405
H3 -2.261 -2.610 2.315
O4 -0.249 1.273 0.468
H5 -0.416 -1.976 -0.534
O6 1.728 1.275 -1.592
H7 -0.586 0.389 -1.356
C8 -0.039 0.193 -0.429
H9 -0.877 -0.472 2.085
H10 3.258 2.231 -2.498
H11 -0.590 -2.897 2.821
H12 -1.489 2.700 1.128
H13 2.005 0.248 0.183
F14 -1.115 -3.642 1.035
H15 3.501 0.480 -2.317
H16 1.698 -0.760 -1.248
C17 -0.453 -1.131 0.144
C18 -1.224 -2.631 1.974
C19 1.439 0.185 -0.754
C20 -1.496 1.805 0.522
C21 -2.610 1.354 -0.053
H22 -3.518 1.920 0.082
H23 -2.654 0.449 -0.637
C24 3.111 1.382 -1.836

Bonds of each atom but hydrogen, with their lengths:
C2: H9 1.083, C17 1.328, C18 1.489
O4: C8 1.420, C20 1.357
O6: C19 1.405, C24 1.408
C8: O4 1.420, H7 1.094, C17 1.501, C19 1.513
F14: C18 1.384
C17: C2 1.328, H5 1.084, C8 1.501
C18: C2 1.489, H3 1.092, H11 1.091, F14 1.384
C19: O6 1.405, C8 1.513, H13 1.096, H16 1.097
C20: O4 1.357, H12 1.081, C21 1.332
C21: C20 1.332, H22 1.078, H23 1.078
C24: H1 1.094, O6 1.408, H10 1.087, H15 1.094

Double bonds: C2=C17, C20=C21

SMILES: C=CO[C@H](/C=C/CF)COC

Atoms in the order of the SMILES: C21, C20, O4, C8, C17, C2, C18, F14, C19, O6, C24

---

Positions:
H1 -0.184 0.415 1.553
H2 -0.707 1.403 0.194
H3 2.089 1.346 1.596
H4 -0.842 -1.687 0.232
C5 2.293 0.884 0.641
H6 1.176 0.394 -1.195
C7 2.107 -0.607 0.533
H8 3.099 1.333 0.082
H9 2.789 -1.159 -0.095
C10 -1.156 -0.674 0.000
C11 1.126 0.325 -0.117
C12 -2.262 -0.499 -0.676
H13 -4.316 -0.195 -0.844
H14 1.777 -1.132 1.418
H15 -3.362 -0.277 -2.431
C16 -0.260 0.445 0.461
C17 -3.367 -0.314 -1.351

Bonds of each atom but hydrogen, with their lengths:
C5: H3 1.080, C7 1.506, H8 1.079, C11 1.500
C7: C5 1.506, H9 1.079, C11 1.501, H14 1.081
C10: H4 1.086, C12 1.308, C16 1.506
C11: C5 1.500, H6 1.081, C7 1.501, C16 1.506
C12: C10 1.308, C17 1.308
C16: H1 1.095, H2 1.090, C10 1.506, C11 1.506
C17: C12 1.308, H13 1.083, H15 1.081

Double bonds: C10=C12, C12=C17

SMILES: C=C=CCC1CC1

Atoms in the order of the SMILES: C17, C12, C10, C16, C11, C5, C7